Bond lengths and angles (calculated, gas phase, atoms numbered as in the SMILES, hydrogens last):

CC(=O)N/C=C\C(=O)OCNC(C)=O

bond	length (Å)
C1-C2	1.504
C2=O3	1.211
C2-N4	1.384
N4-C5	1.369
C5=C6	1.348
C6-C7	1.454
C7=O8	1.224
C7-O9	1.340
O9-C10	1.442
C10-N11	1.420
N11-C12	1.372
C12-C13	1.507
C12=O14	1.214

angle	value (degrees)
C1-C2-O3	123.3
C1-C2-N4	114.6
O3-C2-N4	122.1
C2-N4-C5	122.0
N4-C5-C6	124.5
C5-C6-C7	122.0
C6-C7-O8	125.4
C6-C7-O9	112.2
O8-C7-O9	122.4
C7-O9-C10	114.5
O9-C10-N11	112.8
C10-N11-C12	121.4
N11-C12-C13	115.1
N11-C12-O14	122.3

CC(=O)N/C=C/C(=O)OCOc1ccccc1

bond	length (Å)
C1-C2	1.504
C2=O3	1.211
C2-N4	1.385
N4-C5	1.371
C5=C6	1.341
C6-C7	1.463
C7=O8	1.205
C7-O9	1.362
O9-C10	1.421
C10-O11	1.390
O11-C12	1.373
C12:C13	1.391
C13:C14	1.394
C14:C15	1.387
C15:C16	1.393
C16:C17	1.386
C17:C12	1.393

angle	value (degrees)
C1-C2-O3	123.4
C1-C2-N4	117.1
O3-C2-N4	119.4
C2-N4-C5	127.0
N4-C5-C6	124.8
C5-C6-C7	118.2
C6-C7-O8	126.2
C6-C7-O9	110.4
O8-C7-O9	123.5
C7-O9-C10	115.3
O9-C10-O11	111.8
C10-O11-C12	117.8
O11-C12-C13	124.3
O11-C12-C17	115.2